A distorted molecule: computed positions (Å) and forces (kcal/mol/Å, ±0.2); atoms in the order of the SMILES, hydrogens last

CS[C@H]1CC[C@@H](c2ccc(Cl)cc2)C1=O

Energy above the relaxed shape: 122.1 kcal/mol

Positions:
C1 2.458 1.413 2.154
S2 0.926 0.767 2.533
C3 1.039 -0.885 1.978
C4 -0.196 -1.695 2.260
C5 -0.983 -1.354 1.219
C6 -0.246 -1.217 -0.059
C7 -0.643 -0.235 -1.292
C8 -0.979 -0.653 -2.466
C9 -1.463 0.183 -3.448
C10 -1.612 1.667 -3.177
Cl11 -2.027 2.594 -4.276
C12 -1.231 2.086 -1.917
C13 -0.708 1.148 -0.868
C14 1.288 -0.973 0.494
O15 2.093 -0.514 -0.153
H16 2.495 2.447 2.390
H17 3.229 0.937 2.548
H18 2.672 1.291 1.006
H19 2.074 -1.368 2.444
H20 0.083 -2.751 2.148
H21 -0.572 -1.477 3.252
H22 -1.471 -0.197 1.440
H23 -1.929 -1.880 1.046
H24 -0.231 -2.169 -0.562
H25 -1.038 -1.810 -2.569
H26 -1.806 -0.242 -4.339
H27 -1.150 3.080 -1.801
H28 -0.427 1.537 0.056

Forces:
C1 -15.2 32.2 -119.5
S2 -54.9 13.1 23.5
C3 130.1 -63.9 41.5
C4 96.3 -45.2 93.1
C5 -192.2 138.1 -105.0
C6 50.5 -3.6 -62.6
C7 43.3 71.4 223.4
C8 -42.8 -91.0 -95.3
C9 -4.8 72.8 34.2
C10 79.4 -226.8 143.0
Cl11 -66.4 141.3 -163.8
C12 35.5 -105.7 44.3
C13 -46.1 -3.0 -135.1
C14 -202.1 -8.5 51.7
O15 143.1 44.3 -85.8
H16 -3.4 19.5 6.0
H17 76.1 -50.4 54.4
H18 -12.8 13.4 44.2
H19 -57.1 24.0 -12.7
H20 2.5 -0.8 12.9
H21 -4.3 -6.9 2.1
H22 29.3 -63.0 -11.3
H23 6.7 -8.6 7.8
H24 2.3 -20.6 -3.0
H25 6.5 48.8 -8.9
H26 -9.6 -4.6 -32.1
H27 -1.1 78.5 20.7
H28 11.0 5.3 32.2